**Conformers, computed (isolated molecules, atoms numbered as in the SMILES, hydrogens last, from a machine-learned potential, ±0.004 eV)**

CSCN[C@@H]1NCSC[C@@]2(Sc3c(Cl)nsc3Br)C[C@@H](CO)O[C@@H]12:

conformer: shape | ΔE (eV)
- 1: C1-S2-C3-N4 68°; S2-C3-N4-C5 177°; C3-N4-C5-N6 -74°; C9-C10-S11-C12 170°; C10-S11-C12-C13 93° | 0.000
- 2: C1-S2-C3-N4 -65°; S2-C3-N4-C5 -179°; C3-N4-C5-N6 -75°; C9-C10-S11-C12 173°; C10-S11-C12-C13 -91° | 0.014
- 3: C1-S2-C3-N4 -74°; S2-C3-N4-C5 170°; C3-N4-C5-N6 -155°; C9-C10-S11-C12 149°; C10-S11-C12-C13 93° | 0.152
- 4: C1-S2-C3-N4 68°; S2-C3-N4-C5 171°; C3-N4-C5-N6 -160°; C9-C10-S11-C12 154°; C10-S11-C12-C13 93° | 0.157
- 5: C1-S2-C3-N4 167°; S2-C3-N4-C5 173°; C3-N4-C5-N6 -70°; C9-C10-S11-C12 59°; C10-S11-C12-C13 -91° | 0.261

CSCOC(=O)[C@@H]1C[C@H](SC)N(P(C)C)C1:

- 1: C1-S2-C3-O4 -71°; S2-C3-O4-C5 167°; C3-O4-C5-O6 7°; O4-C5-C7-C8 142°; C8-C9-S10-C11 58° | 0.000
- 2: C1-S2-C3-O4 -64°; S2-C3-O4-C5 -166°; C3-O4-C5-O6 2°; O4-C5-C7-C8 64°; C8-C9-S10-C11 -178° | 0.081
- 3: C1-S2-C3-O4 -69°; S2-C3-O4-C5 176°; C3-O4-C5-O6 2°; O4-C5-C7-C8 178°; C8-C9-S10-C11 -176° | 0.098
- 4: C1-S2-C3-O4 71°; S2-C3-O4-C5 86°; C3-O4-C5-O6 5°; O4-C5-C7-C8 -43°; C8-C9-S10-C11 -174° | 0.101
- 5: C1-S2-C3-O4 -68°; S2-C3-O4-C5 -172°; C3-O4-C5-O6 0°; O4-C5-C7-C8 -49°; C8-C9-S10-C11 -179° | 0.112

CSCOC(=O)C1CC1:

- 1: C1-S2-C3-O4 -69°; S2-C3-O4-C5 -179°; C3-O4-C5-O6 1°; O4-C5-C7-C8 -149° | 0.000
- 2: C1-S2-C3-O4 68°; S2-C3-O4-C5 173°; C3-O4-C5-O6 -1°; O4-C5-C7-C8 -147° | 0.001
- 3: C1-S2-C3-O4 -69°; S2-C3-O4-C5 -176°; C3-O4-C5-O6 0°; O4-C5-C7-C8 -35° | 0.042
- 4: C1-S2-C3-O4 -179°; S2-C3-O4-C5 -180°; C3-O4-C5-O6 0°; O4-C5-C7-C8 -147° | 0.129